Calculated vibrations of C[C@]1([Si](C)(C)C)C[C@H](COc2cnns2)S[C@H](C(=O)O)S1, C12H20N2O3S3Si (gas phase, harmonic):

Frequencies (harmonic, cm-1): 18, 27, 34, 44, 46, 77, 90, 98, 126, 139, 146, 156, 161, 164, 182, 188, 198, 201, 217, 237, 249, 264, 268, 279, 294, 298, 327, 366, 374, 400, 424, 447, 518, 549, 556, 588, 612, 636, 643, 644, 660, 685, 694, 697, 702, 708, 758, 766, 768, 798, 807, 811, 847, 863, 866, 869, 876, 890, 916, 936, 1011, 1019, 1033, 1096, 1115, 1130, 1149, 1157, 1172, 1193, 1242, 1250, 1271, 1283, 1289, 1292, 1299, 1309, 1331, 1341, 1351, 1384, 1390, 1414, 1440, 1456, 1458, 1462, 1462, 1470, 1473, 1478, 1497, 1506, 1526, 1545, 1807, 3004, 3016, 3028, 3029, 3029, 3030, 3043, 3083, 3087, 3100, 3107, 3108, 3110, 3118, 3120, 3120, 3138, 3155, 3256, 3763
Zero-point energy: 830 kJ/mol
Entropy at 298.15 K (vibrations below 60 cm^-1 counted as 60): 694.7 J/(mol K)
Rotational constants (GHz): 0.382, 0.123, 0.110